Conformers of FC(F)(F)O[C@H]1CCCC[C@H]1OCC[C@@]12CCCC[C@@H]1NCC2, calculated (gas phase, atoms numbered as in the SMILES, hydrogens last, machine-learned potential, ±0.4 kJ/mol)

| conformer | shape | ΔE (kJ/mol) |
| --- | --- | --- |
| 1 | F1-C2-O5-C6 -63°; C2-O5-C6-C7 136°; C10-C11-O12-C13 -104°; C11-O12-C13-C14 -80°; O12-C13-C14-C15 169°; O5 on C6 equatorial; O12 on C11 axial; C14 on C15 equatorial; C23 on C15 axial; N21 on C20 equatorial | 0.00 |
| 2 | F1-C2-O5-C6 -59°; C2-O5-C6-C7 99°; C10-C11-O12-C13 -167°; C11-O12-C13-C14 162°; O12-C13-C14-C15 69°; O5 on C6 axial; O12 on C11 equatorial; C14 on C15 equatorial; C23 on C15 axial; N21 on C20 equatorial | 0.36 |
| 3 | F1-C2-O5-C6 61°; C2-O5-C6-C7 113°; C10-C11-O12-C13 -159°; C11-O12-C13-C14 -176°; O12-C13-C14-C15 167°; O5 on C6 axial; O12 on C11 equatorial; C14 on C15 equatorial; C23 on C15 axial; N21 on C20 equatorial | 0.61 |
| 4 | F1-C2-O5-C6 57°; C2-O5-C6-C7 138°; C10-C11-O12-C13 -141°; C11-O12-C13-C14 82°; O12-C13-C14-C15 -171°; O5 on C6 equatorial; O12 on C11 axial; C14 on C15 equatorial; C23 on C15 axial; N21 on C20 equatorial | 2.87 |
| 5 | F1-C2-O5-C6 63°; C2-O5-C6-C7 107°; C10-C11-O12-C13 -93°; C11-O12-C13-C14 -81°; O12-C13-C14-C15 172°; O5 on C6 axial; O12 on C11 equatorial; C14 on C15 equatorial; C23 on C15 axial; N21 on C20 equatorial | 8.41 |